# Computed conformers (isolated molecules, atoms numbered as in the SMILES, hydrogens last, machine-learned potential, ±0.1 kcal/mol)

## CC(=O)Cc1ccc(Oc2ccccc2)s1

| conformer | shape | ΔE (kcal/mol) |
| --- | --- | --- |
| 1 | C1-C2-C4-C5 -49°; C2-C4-C5-C6 109°; C7-C8-O9-C10 103°; C8-O9-C10-C11 -11° | 0.00 |
| 2 | C1-C2-C4-C5 -71°; C2-C4-C5-C6 -65°; C7-C8-O9-C10 102°; C8-O9-C10-C11 -11° | 0.27 |
| 3 | C1-C2-C4-C5 -59°; C2-C4-C5-C6 -80°; C7-C8-O9-C10 -105°; C8-O9-C10-C11 12° | 0.29 |
| 4 | C1-C2-C4-C5 67°; C2-C4-C5-C6 70°; C7-C8-O9-C10 -115°; C8-O9-C10-C11 22° | 0.33 |
| 5 | C1-C2-C4-C5 48°; C2-C4-C5-C6 -108°; C7-C8-O9-C10 2°; C8-O9-C10-C11 84° | 1.05 |

## CC(=O)Cc1ccc(P(C)C)s1

| conformer | shape | ΔE (kcal/mol) |
| --- | --- | --- |
| 1 | C1-C2-C4-C5 -51°; C2-C4-C5-C6 106°; C7-C8-P9-C10 -136° | 0.00 |
| 2 | C1-C2-C4-C5 -67°; C2-C4-C5-C6 -70°; C7-C8-P9-C10 -125° | 0.17 |
| 3 | C1-C2-C4-C5 -63°; C2-C4-C5-C6 -68°; C7-C8-P9-C10 -122° | 0.18 |
| 4 | C1-C2-C4-C5 72°; C2-C4-C5-C6 67°; C7-C8-P9-C10 -47° | 1.46 |
| 5 | C1-C2-C4-C5 -50°; C2-C4-C5-C6 105°; C7-C8-P9-C10 -50° | 1.57 |

## CC(=O)Cc1ccc([S@](C)=O)s1

| conformer | shape | ΔE (kcal/mol) |
| --- | --- | --- |
| 1 | C1-C2-C4-C5 -73°; C2-C4-C5-C6 -59°; C7-C8-S9-C10 -105° | 0.00 |
| 2 | C1-C2-C4-C5 -55°; C2-C4-C5-C6 108°; C7-C8-S9-C10 113° | 0.08 |
| 3 | C1-C2-C4-C5 56°; C2-C4-C5-C6 -109°; C7-C8-S9-C10 116° | 0.09 |
| 4 | C1-C2-C4-C5 -65°; C2-C4-C5-C6 -71°; C7-C8-S9-C10 113° | 0.45 |
| 5 | C1-C2-C4-C5 175°; C2-C4-C5-C6 -105°; C7-C8-S9-C10 111° | 0.57 |

## CC(=O)Nc1ccc(-c2ccncc2)s1

| conformer | shape | ΔE (kcal/mol) |
| --- | --- | --- |
| 1 | C1-C2-N4-C5 177°; C2-N4-C5-C6 -179°; C7-C8-C9-C10 -18° | 0.00 |
| 2 | C1-C2-N4-C5 -179°; C2-N4-C5-C6 2°; C7-C8-C9-C10 -165° | 1.31 |
| 3 | C1-C2-N4-C5 -4°; C2-N4-C5-C6 82°; C7-C8-C9-C10 -24° | 2.54 |
| 4 | C1-C2-N4-C5 4°; C2-N4-C5-C6 -88°; C7-C8-C9-C10 156° | 2.59 |

## CC(=O)Nc1ccc(C(C)C)s1

| conformer | shape | ΔE (kcal/mol) |
| --- | --- | --- |
| 1 | C1-C2-N4-C5 -178°; C2-N4-C5-C6 179°; C7-C8-C9-C10 116° | 0.00 |
| 2 | C1-C2-N4-C5 -179°; C2-N4-C5-C6 -179°; C7-C8-C9-C10 -68° | 0.48 |
| 3 | C1-C2-N4-C5 -178°; C2-N4-C5-C6 -1°; C7-C8-C9-C10 61° | 1.67 |
| 4 | C1-C2-N4-C5 0°; C2-N4-C5-C6 180°; C7-C8-C9-C10 -118° | 3.53 |
| 5 | C1-C2-N4-C5 0°; C2-N4-C5-C6 -1°; C7-C8-C9-C10 118° | 3.68 |

## CC(=O)Nc1ccc(C(F)(F)F)s1

| conformer | shape | ΔE (kcal/mol) |
| --- | --- | --- |
| 1 | C1-C2-N4-C5 177°; C2-N4-C5-C6 -179°; C7-C8-C9-F10 -120° | 0.00 |
| 2 | C1-C2-N4-C5 179°; C2-N4-C5-C6 0°; C7-C8-C9-F10 0° | 1.52 |
| 3 | C1-C2-N4-C5 -1°; C2-N4-C5-C6 -180°; C7-C8-C9-F10 -119° | 4.53 |
| 4 | C1-C2-N4-C5 -1°; C2-N4-C5-C6 1°; C7-C8-C9-F10 0° | 4.93 |

19
CC(=O)Nc1ccc(C(F)(F)F)s1 conformer 1, 0.00 kcal/mol
C 1.9764 1.8921 2.6874
C 0.8725 1.3628 1.8123
O -0.3046 1.5999 1.9976
N 1.2815 0.5537 0.7854
C 0.4228 -0.0838 -0.1044
C 0.8186 -0.9105 -1.1226
C -0.2842 -1.4078 -1.8594
C -1.4724 -0.9442 -1.3794
C -2.8231 -1.2629 -1.9106
F -3.4780 -0.1682 -2.3234
F -2.7439 -2.0962 -2.9518
F -3.6059 -1.8450 -0.9907
S -1.2887 0.1054 -0.0243
H 1.6183 2.7818 3.1935
H 2.2269 1.1420 3.4370
H 2.8743 2.1263 2.1185
H 2.2636 0.3784 0.6671
H 1.8509 -1.1479 -1.3302
H -0.2050 -2.0759 -2.7018

19
CC(=O)Nc1ccc(C(F)(F)F)s1 conformer 2, 1.52 kcal/mol
C 0.8373 -3.2487 -1.9487
C 0.9328 -2.2121 -0.8583
O 1.6809 -2.3195 0.0890
N 0.0808 -1.1425 -1.0144
C -0.0370 -0.0742 -0.1286
C 0.6219 0.1715 1.0449
C 0.1982 1.3951 1.6321
C -0.7554 2.0385 0.9047
C -1.4116 3.3313 1.2279
F -0.9367 3.8307 2.3697
F -2.7395 3.2066 1.3635
F -1.2167 4.2514 0.2726
S -1.1695 1.1700 -0.5231
H 0.2334 -4.0795 -1.5868
H 0.3929 -2.8653 -2.8647
H 1.8355 -3.6218 -2.1553
H -0.4989 -1.1285 -1.8343
H 1.3656 -0.4897 1.4506
H 0.5859 1.7865 2.5591

19
CC(=O)Nc1ccc(C(F)(F)F)s1 conformer 3, 4.53 kcal/mol
C 1.1086 2.7476 0.2100
C 0.4889 2.3799 1.5267
O 0.4719 3.1318 2.4788
N -0.0868 1.1303 1.6627
C -0.2508 0.0542 0.8010
C -0.8743 -1.1142 1.1575
C -0.9158 -2.0551 0.0993
C -0.3271 -1.5887 -1.0353
C -0.1813 -2.2992 -2.3316
F 1.1034 -2.4725 -2.6734
F -0.7485 -3.5051 -2.2763
F -0.7517 -1.6290 -3.3428
S 0.2920 0.0068 -0.8395
H 1.4996 3.7545 0.3023
H 1.9179 2.0645 -0.0450
H 0.3711 2.7162 -0.5912
H -0.4713 0.9964 2.5858
H -1.2849 -1.2839 2.1409
H -1.3610 -3.0345 0.1703

19
CC(=O)Nc1ccc(C(F)(F)F)s1 conformer 4, 4.93 kcal/mol
C 0.1237 -2.4686 1.9218
C 1.2373 -2.4583 0.9168
O 2.0836 -3.3249 0.8634
N 1.3033 -1.4132 0.0112
C 0.4922 -0.3020 -0.1840
C -0.6366 0.1450 0.4531
C -1.1244 1.3547 -0.1123
C -0.3716 1.8013 -1.1524
C -0.5953 3.0258 -1.9635
F -1.6718 3.6864 -1.5345
F -0.7824 2.7467 -3.2605
F 0.4459 3.8673 -1.9049
S 0.9572 0.7557 -1.4728
H 0.1581 -1.5756 2.5437
H -0.8438 -2.5042 1.4231
H 0.2485 -3.3499 2.5400
H 2.0904 -1.5154 -0.6111
H -1.1129 -0.3443 1.2820
H -2.0013 1.8737 0.2408